Computed proton affinities (gas phase, 298.15 K, ±0.02 eV)

**CC(CCC(N)=O)C(C)(C)C**

ion formed,atom,proton affinity (eV)
CC(CCC(N)=[OH+])C(C)(C)C,O,9.282

**CC(CCC(N)=O)C(F)(F)F**

ion formed,atom,proton affinity (eV)
CC(CCC(N)=[OH+])C(F)(F)F,O,9.023